Acidities, computed (isolated molecules, 298.15 K, machine-learned potential, ±0.5 kcal/mol)

COc1cnc(C(C)=O)cn1:

ion formed: atom, deprotonation enthalpy (kcal/mol)
[CH2-]C(=O)c1cnc(OC)cn1: C, 360.5

COc1cnc(C(N)=O)cn1:

COc1cnc(C([NH-])=O)cn1: N, 359.0